## Isomers, computed (gas phase, 298.15 K, from a machine-learned potential, ±1.3 kJ/mol)

### C12H10BrN3O2S2

isomer,ΔH relative to the lowest isomer listed (kJ/mol)
O/N=C\c1ccnc(CO[C@@H]2CSc3scnc32)c1Br,8
O/N=C/c1ccnc(CO[C@@H]2CSc3scnc32)c1Br,0

### C5H12BNO3

isomer,ΔH relative to the lowest isomer listed (kJ/mol)
C/N=C(/CCO)CB(O)O,4
C/N=C(\CCO)CB(O)O,0

### C10H13N9O2S

isomer,ΔH relative to the lowest isomer listed (kJ/mol)
O=C(C[C@@H]1[C@@H](NC(=O)c2nnn[nH]2)CC[C@@H]1S)c1nn[nH]n1,5
O=C(C[C@@H]1[C@H](S)CC[C@@H]1NC(=O)c1nnn[nH]1)c1nn[nH]n1,3
O=C(C[C@H]1[C@@H](NC(=O)c2nnn[nH]2)CC[C@@H]1S)c1nn[nH]n1,0
O=C(C[C@@H]1[C@@H](S)CC[C@H]1NC(=O)c1nnn[nH]1)c1nn[nH]n1,0

### C16H18N4O2

isomer,ΔH relative to the lowest isomer listed (kJ/mol)
O=C(c1cccc2ncncc12)[C@@H]1NC[C@@H]2CCCN[C@H]2O1,31
O=C(c1cccc2ncncc12)[C@@H]1NC[C@@H]2CCCN[C@@H]2O1,18
O=C(c1cccc2ncncc12)[C@@H]1NC[C@H]2CCCN[C@@H]2O1,15
O=C(c1cccc2ncncc12)[C@@H]1NC[C@H]2CCCN[C@H]2O1,0